**Geometry, calculated (isolated molecules, Å, at the energy minimum)**

**CN[C@@H]1C[C@@H]([Si](C)(C)C)C[C@@H]1N, C9H22N2Si**

Rotational constants (GHz): 1.281, 0.460, 0.398

34
CN[C@@H]1C[C@@H]([Si](C)(C)C)C[C@@H]1N
C -1.137 -2.232 -3.040
N 0.206 -1.913 -2.576
C 0.225 -1.449 -1.198
C -0.414 -0.063 -0.930
C 0.454 0.615 0.163
Si -0.526 1.369 1.570
C -1.540 0.040 2.414
C -1.670 2.683 0.890
C 0.644 2.131 2.815
C 1.456 -0.477 0.593
C 1.647 -1.339 -0.647
N 2.481 -0.638 -1.625
H -1.850 -1.404 -2.942
H -1.521 -3.075 -2.466
H -1.099 -2.529 -4.086
H 0.582 -1.170 -3.153
H -0.297 -2.204 -0.602
H -0.406 0.529 -1.846
H -1.460 -0.173 -0.633
H 1.026 1.417 -0.313
H -2.182 0.478 3.181
H -2.184 -0.486 1.708
H -0.905 -0.701 2.902
H -2.349 2.266 0.145
H -1.104 3.484 0.412
H -2.275 3.128 1.681
H 1.316 1.380 3.235
H 0.097 2.586 3.643
H 1.257 2.908 2.355
H 2.394 -0.062 0.965
H 1.041 -1.104 1.388
H 2.038 -2.331 -0.397
H 3.372 -0.400 -1.209
H 2.681 -1.262 -2.397

**CN[C@@H]1C[C@H]([Si](C)(C)C)C[C@H]1N, C9H22N2Si**

Rotational constants (GHz): 1.262, 0.464, 0.394

34
CN[C@@H]1C[C@H]([Si](C)(C)C)C[C@H]1N
C -2.790 -1.537 -2.411
N -1.676 -0.604 -2.441
C -0.621 -0.953 -1.517
C -0.934 -0.644 -0.057
C 0.453 -0.554 0.637
Si 0.535 0.806 1.926
C 0.333 2.467 1.086
C -0.837 0.562 3.173
C 2.192 0.751 2.791
C 1.477 -0.377 -0.520
C 0.631 -0.127 -1.772
N 1.221 -0.440 -3.066
H -3.505 -1.278 -3.189
H -2.485 -2.583 -2.551
H -3.303 -1.465 -1.452
H -1.269 -0.585 -3.369
H -0.339 -2.021 -1.600
H -1.576 -1.387 0.414
H -1.467 0.311 -0.036
H 0.657 -1.499 1.147
H 0.396 3.274 1.818
H -0.631 2.551 0.583
H 1.114 2.636 0.342
H -1.816 0.594 2.693
H -0.816 1.339 3.938
H -0.743 -0.403 3.675
H 3.013 0.894 2.086
H 2.265 1.534 3.547
H 2.345 -0.208 3.289
H 2.057 -1.292 -0.664
H 2.197 0.429 -0.355
H 0.316 0.920 -1.803
H 1.677 -1.344 -3.028
H 1.932 0.235 -3.312

**C#CC[C@@H](C)COC(C)=O, C8H12O2**

Rotational constants (GHz): 2.304, 0.759, 0.641

22
C#CC[C@@H](C)COC(C)=O
C -0.573 -1.793 -2.944
C -0.938 -1.344 -1.887
C -1.350 -0.800 -0.593
C -0.258 -0.906 0.481
C 0.136 -2.352 0.749
C 0.977 -0.110 0.101
O 0.672 1.276 -0.128
C 0.612 2.050 0.972
C 0.288 3.468 0.607
O 0.795 1.641 2.090
H -0.267 -2.189 -3.881
H -1.632 0.245 -0.725
H -2.238 -1.332 -0.250
H -0.662 -0.472 1.398
H -0.733 -2.941 1.039
H 0.568 -2.807 -0.143
H 0.868 -2.410 1.554
H 1.385 -0.465 -0.844
H 1.729 -0.185 0.883
H 1.032 3.846 -0.091
H -0.679 3.505 0.109
H 0.269 4.077 1.503

**O=C(O)c1cc([SiH3])n[nH]1, C4H6N2O2Si**

Rotational constants (GHz): 4.188, 0.708, 0.610

15
O=C(O)c1cc([SiH3])n[nH]1
O 3.081 -1.287 -0.770
C 2.145 -0.622 -1.144
O 2.078 -0.040 -2.351
C 0.960 -0.363 -0.330
C -0.206 0.348 -0.526
C -0.937 0.193 0.672
Si -2.606 0.873 1.133
N -0.247 -0.570 1.542
N 0.881 -0.887 0.915
H 2.899 -0.265 -2.807
H -0.482 0.897 -1.409
H -3.094 1.652 -0.020
H -3.550 -0.221 1.423
H -2.501 1.750 2.312
H 1.579 -1.458 1.360

**C#C[C@@H]1NC[C@@H](OC)[C@@H]1N(C[N+](=O)[O-])c1ncns1, C10H13N5O3S**

Rotational constants (GHz): 0.423, 0.304, 0.275

32
C#C[C@@H]1NC[C@@H](OC)[C@@H]1N(C[N+](=O)[O-])c1ncns1
C -1.345 -2.601 -1.997
C -1.286 -2.129 -0.888
C -1.279 -1.571 0.475
N -2.578 -1.091 0.924
C -2.789 0.170 0.211
C -1.451 0.883 0.362
O -1.528 1.732 1.480
C -0.388 2.558 1.634
C -0.437 -0.273 0.588
N 0.762 -0.254 -0.228
C 0.746 0.090 -1.597
N 1.221 1.520 -1.857
O 1.254 1.836 -3.033
O 1.513 2.226 -0.913
C 1.959 -0.622 0.308
N 3.078 -0.628 -0.375
C 4.075 -1.043 0.457
N 3.825 -1.353 1.703
S 2.197 -1.134 1.943
H -1.392 -3.024 -2.970
H -0.899 -2.333 1.156
H -3.309 -1.765 0.748
H -3.011 0.020 -0.852
H -3.584 0.750 0.669
H -1.200 1.472 -0.527
H -0.246 3.197 0.760
H 0.524 1.972 1.781
H -0.565 3.169 2.513
H -0.130 -0.183 1.630
H -0.252 0.042 -2.015
H 1.431 -0.521 -2.176
H 5.086 -1.113 0.083

**C#C[C@@H]1NC[C@@H](OC)[C@H]1N(C[N+](=O)[O-])c1ncns1, C10H13N5O3S**

Rotational constants (GHz): 0.470, 0.293, 0.260

32
C#C[C@@H]1NC[C@@H](OC)[C@H]1N(C[N+](=O)[O-])c1ncns1
C 2.548 -2.950 -1.144
C 1.907 -1.930 -1.199
C 1.165 -0.659 -1.229
N 2.007 0.521 -1.023
C 2.408 0.499 0.390
C 1.224 -0.158 1.115
O 0.689 0.719 2.073
C -0.245 0.074 2.921
C 0.231 -0.555 -0.014
N -0.827 0.432 -0.202
C -0.555 1.805 -0.370
N -0.368 2.227 -1.827
O -0.608 1.422 -2.707
O -0.015 3.381 -1.981
C -2.111 -0.008 -0.348
N -2.482 -1.258 -0.207
C -3.834 -1.319 -0.375
N -4.530 -0.242 -0.633
S -3.459 1.023 -0.703
H 3.105 -3.854 -1.113
H 0.610 -0.572 -2.161
H 2.799 0.535 -1.650
H 2.563 1.511 0.763
H 3.319 -0.079 0.561
H 1.549 -1.080 1.606
H 0.228 -0.757 3.451
H -1.103 -0.305 2.362
H -0.582 0.814 3.641
H -0.268 -1.496 0.188
H 0.354 2.110 0.126
H -1.385 2.421 -0.021
H -4.336 -2.271 -0.291